Conformers, computed (gas phase, atoms numbered as in the SMILES, hydrogens last, ±0.1 kcal/mol)

**C=C[C@@H](N/C=C/c1cccs1)OC(F)(F)F**

conformer: shape, energy above the lowest (kcal/mol)
- 1: C1-C2-C3-N4 20°; C2-C3-N4-C5 -170°; C3-N4-C5-C6 -151°; C5-C6-C7-C8 177°; C2-C3-O12-C13 113°, 0.00
- 2: C1-C2-C3-N4 122°; C2-C3-N4-C5 -171°; C3-N4-C5-C6 7°; C5-C6-C7-C8 175°; C2-C3-O12-C13 86°, 0.79
- 3: C1-C2-C3-N4 -147°; C2-C3-N4-C5 60°; C3-N4-C5-C6 -1°; C5-C6-C7-C8 -173°; C2-C3-O12-C13 146°, 0.91
- 4: C1-C2-C3-N4 -123°; C2-C3-N4-C5 -171°; C3-N4-C5-C6 -151°; C5-C6-C7-C8 -6°; C2-C3-O12-C13 113°, 0.92
- 5: C1-C2-C3-N4 126°; C2-C3-N4-C5 -173°; C3-N4-C5-C6 -153°; C5-C6-C7-C8 -10°; C2-C3-O12-C13 110°, 1.84

**C#CCNCC(C)(C)C**

- 1: C2-C3-N4-C5 59°; C3-N4-C5-C6 173°; N4-C5-C6-C7 -64°, 0.00
- 2: C2-C3-N4-C5 -173°; C3-N4-C5-C6 -176°; N4-C5-C6-C7 -60°, 1.09
- 3: C2-C3-N4-C5 -62°; C3-N4-C5-C6 -107°; N4-C5-C6-C7 177°, 1.23
- 4: C2-C3-N4-C5 72°; C3-N4-C5-C6 -175°; N4-C5-C6-C7 -58°, 1.30

**COc1nnc([C@@H](C)[C@@H](Cl)Br)n1C(C)C**

- 1: C1-O2-C3-N4 -1°; N5-C6-C7-C8 -47°; C6-C7-C9-Cl10 58°; C6-N12-C13-C14 124°, 0.00
- 2: C1-O2-C3-N4 0°; N5-C6-C7-C8 -68°; C6-C7-C9-Cl10 60°; C6-N12-C13-C14 68°, 0.82
- 3: C1-O2-C3-N4 -1°; N5-C6-C7-C8 -39°; C6-C7-C9-Cl10 -62°; C6-N12-C13-C14 -106°, 2.08
- 4: C1-O2-C3-N4 1°; N5-C6-C7-C8 141°; C6-C7-C9-Cl10 167°; C6-N12-C13-C14 -125°, 2.13

**COc1nnc([C@@H](C)[C@H](Cl)Br)n1C(C)C**

- 1: C1-O2-C3-N4 -2°; N5-C6-C7-C8 -56°; C6-C7-C9-Cl10 -178°; C6-N12-C13-C14 121°, 0.00
- 2: C1-O2-C3-N4 0°; N5-C6-C7-C8 -17°; C6-C7-C9-Cl10 -69°; C6-N12-C13-C14 120°, 1.55
- 3: C1-O2-C3-N4 -1°; N5-C6-C7-C8 -35°; C6-C7-C9-Cl10 63°; C6-N12-C13-C14 127°, 2.03
- 4: C1-O2-C3-N4 1°; N5-C6-C7-C8 136°; C6-C7-C9-Cl10 -72°; C6-N12-C13-C14 111°, 2.14